Conformers (computed, isolated molecules, atoms numbered as in the SMILES, hydrogens last, from a machine-learned potential, ±0.1 kcal/mol):

OCC[C@H]1[C@@H]2C[C@H](Oc3cnn([C@H](O)c4ccccc4)c3)C[C@H]12:

conformer: shape | energy above the lowest (kcal/mol)
- 1: H24-O1-C2-C3 179°; O1-C2-C3-C4 178°; C2-C3-C4-C5 -153°; C6-C7-O8-C9 169°; C7-O8-C9-C10 -178° | 0.00
- 2: H24-O1-C2-C3 -53°; O1-C2-C3-C4 62°; C2-C3-C4-C5 -160°; C6-C7-O8-C9 77°; C7-O8-C9-C10 -2° | 0.02
- 3: H24-O1-C2-C3 -179°; O1-C2-C3-C4 66°; C2-C3-C4-C5 -157°; C6-C7-O8-C9 170°; C7-O8-C9-C10 179° | 0.33
- 4: H24-O1-C2-C3 61°; O1-C2-C3-C4 61°; C2-C3-C4-C5 87°; C6-C7-O8-C9 172°; C7-O8-C9-C10 -6° | 1.17
- 5: H24-O1-C2-C3 -179°; O1-C2-C3-C4 66°; C2-C3-C4-C5 -158°; C6-C7-O8-C9 168°; C7-O8-C9-C10 177° | 3.31

OCC[C@H]1[C@@H]2C[C@@H](Oc3cnn([C@H](O)c4ccccc4)c3)C[C@H]12:

- 1: H24-O1-C2-C3 -61°; O1-C2-C3-C4 -179°; C2-C3-C4-C5 84°; C6-C7-O8-C9 -167°; C7-O8-C9-C10 -180° | 0.00
- 2: H24-O1-C2-C3 53°; O1-C2-C3-C4 -63°; C2-C3-C4-C5 88°; C6-C7-O8-C9 -74°; C7-O8-C9-C10 -4° | 0.19
- 3: H24-O1-C2-C3 50°; O1-C2-C3-C4 -63°; C2-C3-C4-C5 88°; C6-C7-O8-C9 -76°; C7-O8-C9-C10 -179°; hydrogen bond O14-H···N11 2.24 Å | 1.26
- 4: H24-O1-C2-C3 62°; O1-C2-C3-C4 177°; C2-C3-C4-C5 83°; C6-C7-O8-C9 -75°; C7-O8-C9-C10 -98° | 1.66
- 5: H24-O1-C2-C3 -178°; O1-C2-C3-C4 62°; C2-C3-C4-C5 84°; C6-C7-O8-C9 -166°; C7-O8-C9-C10 177°; hydrogen bond O14-H···N11 2.05 Å | 1.96

CCN1CC[C@H](F)C1:

- 1: C1-C2-N3-C4 -175° | 0.00
- 2: C1-C2-N3-C4 -66° | 0.11
- 3: C1-C2-N3-C4 175° | 0.13
- 4: C1-C2-N3-C4 58° | 1.78
- 5: C1-C2-N3-C4 -62° | 2.15

CC(C)[C@H](O)/C=C/B(O)O:

- 1: C1-C2-C4-O5 178°; C2-C4-O5-H19 -178°; C2-C4-C6-C7 106°; C6-C7-B8-O9 177°; C7-B8-O9-H22 -1° | 0.00
- 2: C1-C2-C4-O5 -171°; C2-C4-O5-H19 53°; C2-C4-C6-C7 -101°; C6-C7-B8-O9 -3°; C7-B8-O9-H22 179° | 1.38
- 3: C1-C2-C4-O5 -56°; C2-C4-O5-H19 -57°; C2-C4-C6-C7 -117°; C6-C7-B8-O9 -169°; C7-B8-O9-H22 -180° | 1.87
- 4: C1-C2-C4-O5 62°; C2-C4-O5-H19 -66°; C2-C4-C6-C7 132°; C6-C7-B8-O9 176°; C7-B8-O9-H22 0° | 2.82

CC(C)[C@H](O)/C=C\B(O)O:

- 1: C1-C2-C4-O5 64°; C2-C4-O5-H19 -79°; C2-C4-C6-C7 -173°; C6-C7-B8-O9 -24°; C7-B8-O9-H22 -5°; hydrogen bond O9-H···O5 1.80 Å | 0.00
- 2: C1-C2-C4-O5 178°; C2-C4-O5-H19 177°; C2-C4-C6-C7 -123°; C6-C7-B8-O9 -13°; C7-B8-O9-H22 -179° | 2.08
- 3: C1-C2-C4-O5 -53°; C2-C4-O5-H19 -175°; C2-C4-C6-C7 -118°; C6-C7-B8-O9 -140°; C7-B8-O9-H22 -178° | 2.53
- 4: C1-C2-C4-O5 -172°; C2-C4-O5-H19 59°; C2-C4-C6-C7 -103°; C6-C7-B8-O9 3°; C7-B8-O9-H22 -178° | 6.16

C=C[C@H](O/C=C\CC(=O)O)C(C)=O:

- 1: C1-C2-C3-O4 2°; C2-C3-O4-C5 163°; C3-O4-C5-C6 155°; C5-C6-C7-C8 -116°; C6-C7-C8-O9 102° | 0.00
- 2: C1-C2-C3-O4 4°; C2-C3-O4-C5 80°; C3-O4-C5-C6 -179°; C5-C6-C7-C8 -141°; C6-C7-C8-O9 -10° | 0.31
- 3: C1-C2-C3-O4 -138°; C2-C3-O4-C5 171°; C3-O4-C5-C6 159°; C5-C6-C7-C8 -106°; C6-C7-C8-O9 95° | 1.09
- 4: C1-C2-C3-O4 -131°; C2-C3-O4-C5 68°; C3-O4-C5-C6 169°; C5-C6-C7-C8 -146°; C6-C7-C8-O9 -8° | 1.50
- 5: C1-C2-C3-O4 -124°; C2-C3-O4-C5 172°; C3-O4-C5-C6 -126°; C5-C6-C7-C8 67°; C6-C7-C8-O9 -2° | 2.46